Isomers (calculated, gas phase, 298.15 K):

**C13H19BrClN5O4 (±0.3 kcal/mol)**

{"isomer": "CC(C)O[C@H]1CC[C@H](Cc2nnon2)N1C(=O)[C@]1(Br)OCN[C@H]1Cl", "relative_enthalpy_kcal_per_mol": 6.3}
{"isomer": "CC(C)O[C@H]1CC[C@H](Cc2nnon2)N1C(=O)[C@@]1(Br)OCN[C@@H]1Cl", "relative_enthalpy_kcal_per_mol": 7.3}
{"isomer": "CC(C)O[C@H]1CC[C@@H](Cc2nnon2)N1C(=O)[C@]1(Br)OCN[C@H]1Cl", "relative_enthalpy_kcal_per_mol": 0.0}
{"isomer": "CC(C)O[C@H]1CC[C@H](Cc2nnon2)N1C(=O)[C@]1(Br)OCN[C@@H]1Cl", "relative_enthalpy_kcal_per_mol": 3.1}

**C12H24OSi (±0.2 kcal/mol)**

{"isomer": "CC(C)(C)[C@H]1CC[C@@H]([Si](C)(C)C)C1=O", "relative_enthalpy_kcal_per_mol": 0.0}
{"isomer": "CC(C)(C)[C@H]1CC[C@H]([Si](C)(C)C)C1=O", "relative_enthalpy_kcal_per_mol": 0.0}

**C10H16N2O4 (±0.7 kcal/mol)**

{"isomer": "C[C@]1(CCO)NCC[C@@H](C#C[N+](=O)[O-])[C@@H]1O", "relative_enthalpy_kcal_per_mol": 27.7}
{"isomer": "N[C@H]1C[C@H]2C[C@H](C=O)OC[C@@H]([N+](=O)[O-])C[C@@H]21", "relative_enthalpy_kcal_per_mol": 0.0}

**C12H19ClF3NO2 (±0.3 kcal/mol)**

{"isomer": "CN(C)[C@H]1CC[C@H](OC(F)(F)F)O[C@@H]2[C@@H]1CC[C@@H]2Cl", "relative_enthalpy_kcal_per_mol": 0.0}
{"isomer": "CN(C)[C@H]1CC[C@H](OC(F)(F)F)O[C@H]2[C@H]1CC[C@H]2Cl", "relative_enthalpy_kcal_per_mol": 6.4}
{"isomer": "CN(C)[C@H]1CC[C@H](OC(F)(F)F)O[C@@H]2[C@H]1CC[C@H]2Cl", "relative_enthalpy_kcal_per_mol": 1.5}
{"isomer": "CN(C)[C@H]1CC[C@H](OC(F)(F)F)O[C@H]2[C@@H]1CC[C@@H]2Cl", "relative_enthalpy_kcal_per_mol": 0.2}